# Calculated enthalpies of isomers (gas phase, 298.15 K)

## C13H13FO (±0.2 kcal/mol)

isomer,enthalpy above the lowest of these (kcal/mol)
COc1ccc([C@@H]2C=C[C@H](F)C=C2)cc1,0.0
COc1ccc([C@@H]2C=C[C@@H](F)C=C2)cc1,0.1

## C13H12ClNO2 (±0.7 kcal/mol)

isomer,enthalpy above the lowest of these (kcal/mol)
C=C[C@H](CC#N)OC(=O)Cc1ccc(Cl)cc1,0.0
C=C[C@H](CCl)OC(=O)Cc1ccc(C#N)cc1,0.4
O=[N+]([O-])c1ccc([C@@H]2C=C[C@H](CCl)C=C2)cc1,65.8